**Computed geometry (isolated molecules, Å, at the energy minimum)**

CC(C)OC(=O)c1ccccc1N, C10H13NO2

26
CC(C)OC(=O)c1ccccc1N C10H13NO2
O 0.468 0.617 -0.949
C -1.229 0.083 3.648
H 1.711 -0.293 -2.313
N -0.469 -2.736 1.438
H 2.444 2.038 -1.870
H -1.296 -2.049 3.808
H -1.602 0.234 4.651
H 2.068 1.836 -3.586
C -0.155 0.208 -3.247
C 0.275 -0.536 -0.293
C 1.645 1.843 -2.583
C 0.983 0.515 -2.298
C -1.055 -1.202 3.179
C -0.575 -1.446 1.879
H -0.218 1.795 0.919
H -0.910 0.991 -3.190
H 0.219 0.163 -4.270
C -0.457 0.962 1.562
H -1.075 2.189 3.204
H 0.917 2.651 -2.521
H 0.048 -2.885 0.587
C -0.934 1.183 2.838
O 0.535 -1.618 -0.786
H -0.612 -0.748 -3.005
H -0.462 -3.459 2.132
C -0.265 -0.336 1.064

Rotational constants (GHz): 1.626, 0.479, 0.391

CC(C)OC(=O)c1nc(OC(F)(F)F)ns1, C7H7F3N2O3S

23
CC(C)OC(=O)c1nc(OC(F)(F)F)ns1 C7H7F3N2O3S
C 1.569 -2.083 0.854
H 3.075 -0.806 1.710
C -2.445 4.295 -1.085
N -0.634 1.331 -0.366
H -0.053 -2.853 2.029
F -2.619 5.280 -0.227
S -1.100 0.480 -2.697
O 0.814 -0.909 0.431
C -1.369 2.210 -1.088
C 0.362 -0.923 -0.809
H 2.186 -2.388 0.010
H -0.001 -3.477 0.367
N -1.719 1.954 -2.321
C 0.602 -3.185 1.224
H 1.157 -4.057 1.566
O 0.519 -1.795 -1.628
C -0.406 0.307 -1.146
F -1.829 4.767 -2.156
C 2.417 -1.618 2.012
O -1.702 3.351 -0.435
H 3.025 -2.445 2.374
F -3.631 3.834 -1.448
H 1.784 -1.270 2.827

Rotational constants (GHz): 1.110, 0.203, 0.181

CC(C)O[C@](O)(NN)c1cc(N(CBr)CCO)c[nH]1, C11H21BrN4O3

40
CC(C)O[C@](O)(NN)c1cc(N(CBr)CCO)c[nH]1 C11H21BrN4O3
H -3.683 -2.024 1.740
N 0.022 -3.139 -2.810
H -3.693 -3.288 -1.031
O -1.239 -2.406 -0.497
C 2.015 3.919 -0.765
C 0.248 -0.557 -0.222
H 1.421 -0.037 2.768
H 0.266 -1.843 1.428
Br 1.047 2.761 3.926
H 0.202 3.363 0.270
C -3.598 -2.203 -0.976
H 0.581 1.314 -1.278
H 2.949 3.492 2.463
H -0.423 -3.954 -2.403
H 1.910 3.136 -1.519
C -0.375 -1.508 -1.193
H 0.733 -3.429 -3.463
H -1.950 -2.037 2.061
H 1.074 -2.898 -1.088
N 1.838 2.377 1.143
C 1.163 0.057 1.729
H -4.543 -1.792 -0.620
H 2.988 1.706 2.710
N 0.648 -2.330 -1.813
H 1.611 4.843 -1.176
O -1.034 -0.792 -2.171
C 1.254 3.551 0.496
N 0.561 -0.966 1.040
H -1.064 -1.402 -2.925
C -2.474 -1.834 -0.028
C 1.256 1.128 0.865
H 3.742 3.341 -0.145
C 2.403 2.561 2.393
H 1.303 4.380 1.200
C -2.720 -2.370 1.367
H -2.360 -0.748 0.006
H -3.405 -1.815 -1.972
C 0.673 0.740 -0.374
O 3.382 4.163 -0.488
H -2.729 -3.460 1.349

Rotational constants (GHz): 0.432, 0.145, 0.121

CC(C)O[C@]1(Cl)CCC[C@H](OCCS)C1, C11H21ClO2S

36
CC(C)O[C@]1(Cl)CCC[C@H](OCCS)C1 C11H21ClO2S
C -3.402 1.409 -1.889
H 2.200 0.775 2.450
H -3.515 0.331 -1.788
C -0.016 -2.112 -1.209
H -2.168 3.811 -1.275
C 1.161 -0.964 0.682
H -1.302 -0.823 -2.383
H -0.339 -2.456 0.899
H -3.852 1.886 -1.019
H 0.689 1.158 0.819
H 3.686 0.055 4.252
Cl 1.018 0.814 -1.984
C 2.554 -0.262 2.468
H -0.631 0.059 1.229
C -1.943 1.804 -1.994
H 1.201 -3.068 0.308
C 0.493 -2.244 0.222
C -1.761 3.299 -2.146
C 2.925 -0.631 3.885
H 2.058 -0.784 0.080
O 1.541 -1.146 2.038
H 0.825 -1.976 -1.891
H -1.863 -1.112 -0.734
H 2.636 -2.919 3.426
C -0.375 0.369 -0.843
H -1.471 1.298 -2.838
O -1.259 1.423 -0.785
H -0.704 3.543 -2.231
H -2.280 3.657 -3.034
S 3.648 -2.286 4.027
C 0.209 0.219 0.549
H 2.053 -0.552 4.531
H 3.427 -0.344 1.813
C -0.976 -0.936 -1.349
H -3.943 1.730 -2.778
H -0.526 -3.027 -1.509

Rotational constants (GHz): 1.012, 0.191, 0.184

CC(C)O[C@]1(Cl)CCC[C@@H](OCCS)C1, C11H21ClO2S

36
CC(C)O[C@]1(Cl)CCC[C@@H](OCCS)C1 C11H21ClO2S
C 1.423 -2.034 -3.578
H -1.727 2.111 0.560
S 1.329 4.721 3.760
H 2.105 2.750 2.742
H -1.621 0.725 2.654
H -1.687 0.489 -1.146
C 0.602 -2.307 -2.336
H -0.318 2.402 3.088
C -0.429 -3.397 -2.556
O -0.070 -1.080 -2.001
H 0.403 -0.634 2.070
C -1.503 0.278 1.667
H 1.271 -2.578 -1.517
O 0.228 1.916 1.137
H 0.061 -4.321 -2.862
H 0.553 5.610 3.130
H -1.470 -1.894 0.014
H -0.203 1.424 -1.323
C -0.721 0.709 -0.687
Cl 1.812 -0.290 -0.333
H -2.502 -0.027 1.339
H 0.159 -2.467 0.381
H 2.155 -1.254 -3.381
H 0.771 -1.705 -4.386
C -0.977 1.319 0.684
H 1.776 3.963 1.511
C -0.476 -1.583 0.351
H 1.943 -2.937 -3.896
C 0.046 2.863 2.166
C -0.587 -0.937 1.726
H -0.999 -3.593 -1.651
H -1.121 -3.097 -3.343
H -0.973 -1.665 2.439
C 0.041 -0.610 -0.702
C 1.391 3.507 2.420
H -0.687 3.621 1.859

Rotational constants (GHz): 1.119, 0.197, 0.183